Bond dissociation enthalpies of C#CC=CC=CCC, computed (isolated molecules, 298.15 K, from a machine-learned potential, ±1.9 kJ/mol):

bond: radicals formed | bond dissociation enthalpy (kJ/mol)
C-C: [C]#C + [CH]=CC=CCC | 585.6
C-H: [C]#CC=CC=CCC + hydrogen atom, [H] | 531.9
C-C: [CH]=CC#C + [CH]=CCC | 503.1
C-H: C#CC=CC=[C]CC + hydrogen atom, [H] | 455.2
C-H: C#CC=[C]C=CCC + hydrogen atom, [H] | 438.1
C-H: C#C[C]=CC=CCC + hydrogen atom, [H] | 429.6
C-H: C#CC=CC=CC[CH2] + hydrogen atom, [H] | 426.6
C-C: [CH]=CC=CC#C + ethyl radical, [CH2]C | 424.5
C-H: C#CC=C[C]=CCC + hydrogen atom, [H] | 411.8
C-H: C#CC=CC=C[CH]C + hydrogen atom, [H] | 322.2
C-C: C#CC=CC=C[CH2] + methyl radical, [CH3] | 283.8